**Geometry and vibrations of CC(=O)NCC(=O)c1ccc(F)cc1, C10H10FNO2 (calculated, isolated molecules, Å, at the energy minimum)**

Harmonic vibrations (cm^-1): 24, 47, 55, 59, 73, 114, 188, 195, 234, 292, 323, 392, 420, 429, 480, 499, 499, 575, 606, 635, 642, 645, 730, 774, 834, 846, 857, 965, 991, 995, 1006, 1011, 1024, 1033, 1062, 1117, 1175, 1187, 1240, 1255, 1274, 1284, 1325, 1334, 1388, 1411, 1445, 1482, 1488, 1501, 1546, 1553, 1639, 1653, 1732, 1747, 3032, 3060, 3062, 3147, 3149, 3202, 3209, 3222, 3223, 3630
Zero-point energy: 486.1 kJ/mol
Entropy at 298.15 K (vibrations below 60 cm^-1 counted as 60): 489.8 J/(mol K)
Rotational constants (GHz): 2.256, 0.258, 0.232

24
C10H10FNO2
C -2.1621 2.4515 3.3969
C -2.1465 1.5679 2.1759
O -3.1691 1.1808 1.6342
N -0.9222 1.2258 1.7075
C -0.7923 0.3938 0.5488
C 0.6741 0.1705 0.2494
O 1.5290 0.6690 0.9563
C 1.0289 -0.6685 -0.9237
C 2.3812 -0.8852 -1.1988
C 2.7651 -1.6608 -2.2801
C 1.7754 -2.2127 -3.0779
F 2.1391 -2.9625 -4.1248
C 0.4272 -2.0204 -2.8356
C 0.0579 -1.2407 -1.7472
H -2.6774 3.3761 3.1478
H -1.1662 2.6820 3.7678
H -2.7325 1.9525 4.1765
H -0.0705 1.5370 2.1424
H -1.2772 0.8510 -0.3177
H -1.2859 -0.5696 0.7017
H 3.1189 -0.4368 -0.5496
H 3.8032 -1.8439 -2.5123
H -0.3050 -2.4726 -3.4869
H -0.9930 -1.0843 -1.5506